Isomers, calculated (gas phase, 298.15 K)

C11H14N2O2 (±0.03 eV)

isomer: relative enthalpy (eV)
NC/C=N/OC(=O)CCc1ccccc1: 2.778
NCCC(=O)O/N=C/Cc1ccccc1: 2.734
CC(C)CC(=O)O/N=C/c1ccncc1: 2.687
CC/C=N/OC(=O)Cc1ccc(N)cc1: 2.504
CCCC(=O)O/N=C/c1ccc(N)cc1: 2.344
CO/C(Cc1ccncc1)=N/CC(C)=O: 2.036
Nc1ccc(CC(=O)NC[C@@H]2CO2)cc1: 1.889
CC(=O)CCC(=O)NCc1ccncc1: 0.859
CC(=O)NCNC(=O)Cc1ccccc1: 0.152
NC(=O)CNC(=O)CCc1ccccc1: 0.075
NC(=O)CC(=O)NCCc1ccccc1: 0.035
Cc1ccc(CC(=O)NCC(N)=O)cc1: 0.000

C11H11NO5 (±0.03 eV)

O=C(O)[C@@H](Cc1ccc([N+](=O)[O-])cc1)[C@H]1CO1: 4.582
C=C[C@@H](OC(=O)CO)c1ccc([N+](=O)[O-])cc1: 4.565
O=CCC(=O)C[C@@H](O)c1ccc([N+](=O)[O-])cc1: 4.395
COc1ccc([C@@H]2COC(=O)[C@H]2[N+](=O)[O-])cc1: 4.369
O=C(O)C[C@@H](O)/C=C/c1ccc([N+](=O)[O-])cc1: 3.872
COC(=O)COC(=O)c1cccc(C(N)=O)c1: 0.364
CC(=O)Oc1cccc(C(=O)OCC(N)=O)c1: 0.289
CC(=O)O[C@@H](NC(=O)c1ccccc1)C(=O)O: 0.000

C8H15NOS (±0.009 eV)

CN(C)C1=CCC[C@@H]1[S@](C)=O: 0.008
CN(C)C1=CCC[C@@H]1[S@@](C)=O: 0.000

C12H13F3N2OS2 (±0.04 eV)

C=C[C@@H]1CCCS[C@]1(F)N(C(=O)c1ccns1)C(F)F: 0.691
Cn1cc(OC(F)(F)F)c(S)c1CCCc1cncs1: 0.000

C6H10O4 (±0.02 eV)

COC[C@@H]1O[C@H]1OC(C)=O: 2.491
COCC(=O)C(=O)CCO: 2.236
COC(=O)[C@@H](O)C[C@@H]1CO1: 2.154
C=CCOC(=O)[C@@H](O)OC: 2.023
C=CCOC(=O)[C@@H](O)CO: 1.692
COCCC(=O)OC(C)=O: 1.100
COC(=O)C[C@@H](O)CC=O: 1.096
COC(=O)CC(=O)CCO: 1.070
COC(=O)C[C@@H](O)C(C)=O: 0.848
CC(=O)[C@@H](CO)CC(=O)O: 0.473
COC(=O)CCCC(=O)O: 0.159
CC(C)OC(=O)CC(=O)O: 0.000

C8H12N2O3 (±0.01 eV)

NC(=O)[C@@H]1CCC(=O)[C@@H](C(N)=O)C1: 0.015
NC(=O)[C@@H]1CCC(=O)[C@H](C(N)=O)C1: 0.000

C14H16F3N3O (±0.013 eV)

N#C[C@@]1(OC(F)(F)F)CCNCC[C@H]1Nc1ccccc1: 0.015
N#C[C@@]1(OC(F)(F)F)CCNCC[C@@H]1Nc1ccccc1: 0.000

C12H13PS (±0.03 eV)

Cc1ccc([P@@H]Cc2cccs2)cc1: 1.066
CP(C)c1ccc(-c2cccs2)cc1: 0.803
CP(C)c1cccc(-c2cccs2)c1: 0.800
CP(C)c1ccc(-c2ccccc2)s1: 0.669
CP(C)Sc1cccc2ccccc12: 0.000